Computed enthalpies of isomers of C2H5NS (gas phase, 298.15 K, ±0.6 kJ/mol):

isomer,relative enthalpy (kJ/mol)
N/C=C/S,11
N/C=C\S,0